Isomers (computed, isolated molecules, 298.15 K)

C5H11NO (±0.7 kJ/mol):

| isomer | ΔH relative to the lowest isomer listed (kJ/mol) |
| --- | --- |
| CN[C@H]1C[C@@H](O)C1 | 0.0 |
| CN[C@H]1C[C@H](O)C1 | 5.1 |

C11H14S (±0.9 kJ/mol):

| isomer | ΔH relative to the lowest isomer listed (kJ/mol) |
| --- | --- |
| C=C[C@@H]1CC[C@H](c2cccs2)C1 | 0.0 |
| C=C[C@@H]1CC[C@@H](c2cccs2)C1 | 2.2 |

C10H9NO4 (±3 kJ/mol):

| isomer | ΔH relative to the lowest isomer listed (kJ/mol) |
| --- | --- |
| CC(=O)[C@@H]1C(=O)NC(=O)[C@H]1c1ccco1 | 0.0 |
| O=C(O)C(=O)/C=C/[C@@H](O)c1ccncc1 | 90.6 |
| O=C1OC[C@@H](c2ccccc2)[C@@H]1[N+](=O)[O-] | 279.4 |
| O=C(CCC(=O)[N+](=O)[O-])c1ccccc1 | 301.1 |

C8H11NO2 (±0.9 kJ/mol):

| isomer | ΔH relative to the lowest isomer listed (kJ/mol) |
| --- | --- |
| C#CCC/C(=N\CC=O)OC | 0.0 |
| C#CCC/C(=N/CC=O)OC | 13.4 |

C9H11F3O2 (±1 kJ/mol):

| isomer | ΔH relative to the lowest isomer listed (kJ/mol) |
| --- | --- |
| CC(=O)C/C(=C\OC(F)(F)F)C1CC1 | 0.0 |
| CC(=O)C/C(=C/OC(F)(F)F)C1CC1 | 6.2 |

C4H4Br2O2 (±0.8 kJ/mol):

| isomer | ΔH relative to the lowest isomer listed (kJ/mol) |
| --- | --- |
| O=C1O[C@@H](Br)C[C@@H]1Br | 0.0 |
| O=C1O[C@@H](Br)C[C@H]1Br | 4.6 |

C5H7N3O3S (±2 kJ/mol):

| isomer | ΔH relative to the lowest isomer listed (kJ/mol) |
| --- | --- |
| COc1nncc(S(C)(=O)=O)n1 | 0.0 |
| CS(=O)(=O)c1ccc(NO)nn1 | 94.3 |
| N#C/C(=N/O)NS(=O)(=O)C1CC1 | 106.4 |

C9H8ClNO2 (±1 kJ/mol):

| isomer | ΔH relative to the lowest isomer listed (kJ/mol) |
| --- | --- |
| O=[N+]([O-])C/C=C/c1cccc(Cl)c1 | 0.0 |
| O=[N+]([O-])C/C=C\c1cccc(Cl)c1 | 5.4 |